Enthalpies of homolysis (computed, isolated molecules, 298.15 K, ±0.5 kcal/mol)

OCCC1C2CCCC12

bond: radicals formed; enthalpy of homolysis (kcal/mol)
C-H: OCCC1[C]2CCCC21 + hydrogen atom ([H]); 109.3
O-H: [O]CCC1C2CCCC12 + hydrogen atom ([H]); 105.3
C-H: OCC[C]1C2CCCC12 + hydrogen atom ([H]); 104.6
C-C: [CH2]CO + [CH]1C2CCCC12; 97.7
C-H: OCCC1C2C[CH]CC21 + hydrogen atom ([H]); 97.4
C-H: OC[CH]C1C2CCCC12 + hydrogen atom ([H]); 97.1
C-H: OCCC1C2[CH]CCC21 + hydrogen atom ([H]); 96.6
C-O: hydroxyl radical ([OH]) + [CH2]CC1C2CCCC12; 94.7
C-H: O[CH]CC1C2CCCC12 + hydrogen atom ([H]); 94.6
C-C: [CH2]O + [CH2]C1C2CCCC12; 83.9

O=C(CCF)NCBr

C-F: [CH2]CC(=O)NCBr + fluorine atom ([F]); 113.2
N-H: O=C(CCF)[N]CBr + hydrogen atom ([H]); 109.9
C-H: O=C(C[CH]F)NCBr + hydrogen atom ([H]); 100.0
C-N: O=[C]CCF + [NH]CBr; 98.0
C-N: [NH]C(=O)CCF + [CH2]Br; 96.9
C-H: O=C([CH]CF)NCBr + hydrogen atom ([H]); 96.4
C-H: O=C(CCF)N[CH]Br + hydrogen atom ([H]); 96.2
C-C: O=[C]NCBr + [CH2]CF; 90.4
C-C: [CH2]C(=O)NCBr + [CH2]F; 88.6
C-Br: [CH2]NC(=O)CCF + bromine atom ([Br]); 64.5

OCOCF

C-F: [CH2]OCO + fluorine atom ([F]); 116.2
O-H: [O]COCF + hydrogen atom ([H]); 105.1
C-H: OCO[CH]F + hydrogen atom ([H]); 99.6
C-O: hydroxyl radical ([OH]) + [CH2]OCF; 99.1
C-H: O[CH]OCF + hydrogen atom ([H]); 97.0
C-O: [O]CO + [CH2]F; 92.6
C-O: [CH2]O + [O]CF; 87.2

Cc1cnccc1F

C-F: Cc1[c]ccnc1 + fluorine atom ([F]); 126.5
C-H: Cc1cnc[c]c1F + hydrogen atom ([H]); 115.5
C-H: Cc1cn[c]cc1F + hydrogen atom ([H]); 107.9
C-H: Cc1[c]nccc1F + hydrogen atom ([H]); 107.6
C-C: methyl radical ([CH3]) + Fc1[c]cncc1; 107.0
C-H: [CH2]c1cnccc1F + hydrogen atom ([H]); 90.6